**Computed geometry and vibrations (gas phase, Å, at the energy minimum)**

NC(=O)CC(=O)Br, C3H4BrNO2

Vibrational wavenumbers, cm⁻¹: 26, 45, 175, 244, 369, 380, 412, 421, 553, 557, 705, 762, 871, 933, 991, 1128, 1228, 1336, 1392, 1421, 1623, 1769, 1839, 3075, 3119, 3586, 3728
Zero-point energy: 46.7 kcal/mol
Entropy at 298.15 K (vibrations below 60 cm^-1 counted as 60): 375.1 J/(mol K)
Rotational constants (GHz): 4.886, 0.764, 0.664

11
NC(=O)CC(=O)Br
N 1.661 0.257 -0.234
C 0.828 -0.792 -0.090
O 1.194 -1.951 -0.083
C -0.667 -0.513 0.039
C -1.157 0.899 0.182
O -0.539 1.911 0.160
Br -3.094 0.957 0.425
H 1.327 1.201 -0.162
H 2.644 0.061 -0.293
H -1.036 -1.087 0.888
H -1.160 -0.942 -0.834

CN(C)[C@@H]1[C@@H](Cl)CCC[C@@]1(N)Cl, C8H16Cl2N2

Vibrational wavenumbers, cm⁻¹: 68, 98, 133, 167, 182, 215, 223, 252, 270, 281, 322, 331, 342, 356, 375, 408, 447, 469, 483, 516, 584, 694, 784, 834, 850, 881, 890, 924, 970, 977, 1037, 1072, 1080, 1092, 1096, 1125, 1141, 1150, 1187, 1209, 1226, 1245, 1268, 1303, 1324, 1335, 1364, 1368, 1382, 1386, 1389, 1414, 1446, 1477, 1488, 1494, 1499, 1504, 1512, 1514, 1534, 1651, 2980, 2992, 3040, 3050, 3053, 3065, 3077, 3078, 3094, 3097, 3107, 3118, 3126, 3126, 3505, 3594
Zero-point energy: 152.6 kcal/mol
Entropy at 298.15 K (vibrations below 60 cm^-1 counted as 60): 461.6 J/(mol K)
Rotational constants (GHz): 0.883, 0.648, 0.465

28
CN(C)[C@@H]1[C@@H](Cl)CCC[C@@]1(N)Cl
C -1.300 2.051 -0.549
N 0.039 1.520 -0.750
C 0.596 1.957 -2.019
C 0.268 0.107 -0.464
C -0.980 -0.783 -0.496
Cl -1.636 -0.797 -2.172
C -0.708 -2.217 -0.078
C -0.100 -2.258 1.316
C 1.206 -1.477 1.320
C 0.984 -0.034 0.899
N 0.273 0.690 1.888
Cl 2.685 0.679 0.646
H -1.682 1.773 0.431
H -1.236 3.139 -0.582
H -2.020 1.731 -1.310
H 0.041 1.571 -2.884
H 1.634 1.637 -2.089
H 0.577 3.046 -2.056
H 0.951 -0.291 -1.215
H -1.767 -0.362 0.124
H -1.640 -2.779 -0.124
H -0.020 -2.670 -0.796
H 0.088 -3.291 1.609
H -0.795 -1.831 2.042
H 1.680 -1.483 2.302
H 1.908 -1.935 0.622
H 0.209 1.661 1.605
H 0.745 0.644 2.781

CN(C)[C@@H]1[C@@H](Cl)CCC[C@]1(N)Cl, C8H16Cl2N2

Vibrational wavenumbers, cm⁻¹: 74, 106, 138, 168, 193, 209, 232, 235, 251, 272, 320, 326, 350, 352, 390, 434, 449, 471, 496, 544, 552, 594, 777, 826, 859, 866, 877, 932, 958, 969, 1047, 1071, 1076, 1096, 1115, 1125, 1138, 1168, 1189, 1208, 1230, 1254, 1281, 1286, 1310, 1325, 1365, 1368, 1380, 1389, 1396, 1419, 1446, 1476, 1482, 1495, 1497, 1504, 1512, 1515, 1530, 1633, 2995, 2999, 3034, 3037, 3039, 3058, 3078, 3083, 3091, 3096, 3107, 3116, 3119, 3154, 3501, 3604
Zero-point energy: 152.5 kcal/mol
Entropy at 298.15 K (vibrations below 60 cm^-1 counted as 60): 460.3 J/(mol K)
Rotational constants (GHz): 0.882, 0.664, 0.499

28
CN(C)[C@@H]1[C@@H](Cl)CCC[C@]1(N)Cl
C 0.398 0.868 2.386
N -0.659 0.659 1.407
C -1.885 0.206 2.048
C -0.320 -0.089 0.202
C 0.789 -1.136 0.295
Cl 0.365 -2.355 1.549
C 0.985 -1.873 -1.022
C 1.271 -0.914 -2.172
C 0.167 0.126 -2.284
C -0.063 0.871 -0.980
N -1.153 1.760 -1.078
Cl 1.528 1.815 -0.646
H 0.629 -0.033 2.965
H 1.300 1.224 1.899
H 0.068 1.641 3.080
H -2.689 0.166 1.315
H -1.787 -0.777 2.521
H -2.164 0.928 2.815
H -1.224 -0.623 -0.104
H 1.720 -0.684 0.630
H 0.073 -2.439 -1.230
H 1.792 -2.595 -0.906
H 1.340 -1.477 -3.103
H 2.230 -0.419 -2.020
H 0.383 0.849 -3.071
H -0.780 -0.360 -2.531
H -1.004 2.460 -1.790
H -1.309 2.199 -0.178

CN(C)[C@@H]1[C@H](Cl)CCC[C@@]1(N)Cl, C8H16Cl2N2

Vibrational wavenumbers, cm⁻¹: 79, 99, 143, 176, 204, 211, 256, 268, 272, 301, 302, 333, 350, 362, 394, 435, 447, 505, 528, 572, 598, 662, 694, 741, 826, 878, 887, 903, 951, 991, 1032, 1050, 1070, 1082, 1093, 1113, 1124, 1173, 1180, 1209, 1224, 1268, 1288, 1296, 1300, 1332, 1336, 1370, 1383, 1386, 1398, 1409, 1447, 1480, 1483, 1490, 1498, 1499, 1505, 1516, 1533, 1638, 2928, 2947, 2974, 3022, 3054, 3061, 3097, 3100, 3101, 3106, 3114, 3118, 3153, 3172, 3538, 3652
Zero-point energy: 152.6 kcal/mol
Entropy at 298.15 K (vibrations below 60 cm^-1 counted as 60): 455.3 J/(mol K)
Rotational constants (GHz): 0.893, 0.696, 0.479

28
CN(C)[C@@H]1[C@H](Cl)CCC[C@@]1(N)Cl
C -0.062 1.269 -2.408
N 0.289 0.067 -1.658
C -0.044 -1.088 -2.490
C -0.328 0.055 -0.330
C -0.088 1.402 0.389
Cl 1.631 1.927 0.332
C -0.555 1.414 1.834
C 0.089 0.297 2.632
C -0.304 -1.028 2.003
C 0.138 -1.132 0.546
N 1.516 -1.307 0.429
Cl -0.840 -2.696 0.008
H 0.368 2.158 -1.959
H 0.353 1.177 -3.409
H -1.151 1.397 -2.504
H 0.346 -2.006 -2.068
H -1.127 -1.212 -2.627
H 0.415 -0.936 -3.465
H -1.426 -0.026 -0.404
H -0.623 2.171 -0.160
H -0.341 2.394 2.258
H -1.642 1.284 1.835
H 1.173 0.415 2.633
H -0.252 0.324 3.667
H 0.128 -1.876 2.535
H -1.387 -1.143 2.046
H 1.864 -1.141 -0.503
H 1.861 -2.160 0.839

CN(C)[C@@H]1[C@H](Cl)CCC[C@]1(N)Cl, C8H16Cl2N2

Vibrational wavenumbers, cm⁻¹: 61, 100, 129, 167, 181, 219, 239, 249, 284, 292, 300, 324, 356, 376, 411, 436, 455, 503, 510, 545, 606, 673, 696, 821, 860, 878, 886, 894, 950, 981, 1048, 1070, 1071, 1096, 1104, 1115, 1126, 1185, 1192, 1201, 1224, 1256, 1274, 1294, 1317, 1334, 1342, 1375, 1384, 1394, 1396, 1425, 1450, 1479, 1481, 1491, 1493, 1500, 1509, 1511, 1526, 1633, 2952, 2994, 3002, 3022, 3035, 3059, 3073, 3078, 3089, 3093, 3100, 3108, 3121, 3176, 3506, 3605
Zero-point energy: 152.5 kcal/mol
Entropy at 298.15 K (vibrations below 60 cm^-1 counted as 60): 458.9 J/(mol K)
Rotational constants (GHz): 0.793, 0.727, 0.596

28
CN(C)[C@@H]1[C@H](Cl)CCC[C@]1(N)Cl
C -2.113 -1.466 -0.456
N -1.340 -0.357 -1.006
C -1.150 -0.555 -2.434
C -0.098 0.019 -0.343
C 0.955 -1.065 -0.057
Cl 0.484 -2.347 1.115
C 2.253 -0.428 0.424
C 2.021 0.476 1.628
C 1.036 1.581 1.277
C -0.306 1.054 0.778
N -1.089 2.111 0.249
Cl -1.144 0.308 2.262
H -1.664 -2.443 -0.667
H -2.225 -1.361 0.616
H -3.101 -1.440 -0.916
H -0.681 0.323 -2.875
H -2.123 -0.695 -2.902
H -0.539 -1.439 -2.669
H 0.420 0.638 -1.085
H 1.127 -1.609 -0.984
H 2.661 0.163 -0.403
H 2.973 -1.213 0.653
H 2.965 0.918 1.945
H 1.641 -0.113 2.463
H 1.441 2.194 0.468
H 0.856 2.237 2.129
H -1.927 1.733 -0.175
H -1.333 2.780 0.966

O=C(Nc1cnsn1)N[C@@H]1CNCSC1, C7H11N5OS2

Vibrational wavenumbers, cm⁻¹: 27, 32, 62, 75, 92, 140, 176, 243, 254, 291, 317, 342, 359, 402, 423, 463, 475, 523, 528, 656, 673, 684, 697, 726, 745, 766, 778, 814, 822, 861, 867, 882, 901, 901, 988, 1005, 1027, 1079, 1105, 1138, 1152, 1203, 1209, 1234, 1267, 1278, 1311, 1325, 1344, 1346, 1378, 1396, 1438, 1466, 1471, 1484, 1490, 1504, 1546, 1596, 1760, 3036, 3052, 3056, 3076, 3119, 3120, 3131, 3276, 3531, 3586, 3634
Zero-point energy: 126.0 kcal/mol
Entropy at 298.15 K (vibrations below 60 cm^-1 counted as 60): 498.8 J/(mol K)
Rotational constants (GHz): 1.436, 0.185, 0.179

26
O=C(Nc1cnsn1)N[C@@H]1CNCSC1
O 1.889 -0.467 0.365
C 0.846 -0.085 0.864
N 0.799 0.783 1.941
C 1.906 1.302 2.592
C 3.279 1.179 2.216
N 4.090 1.813 3.041
S 3.179 2.504 4.196
N 1.709 2.018 3.682
N -0.383 -0.478 0.427
C -0.506 -1.291 -0.768
C -0.224 -0.493 -2.048
N -1.160 0.588 -2.320
C -2.529 0.165 -2.395
S -3.190 -0.641 -0.884
C -1.898 -1.909 -0.795
H -0.080 0.963 2.395
H 3.649 0.634 1.367
H -1.208 0.029 0.705
H 0.237 -2.087 -0.700
H 0.781 -0.080 -1.990
H -0.250 -1.183 -2.895
H -1.053 1.330 -1.641
H -2.631 -0.549 -3.214
H -3.179 1.014 -2.589
H -2.083 -2.489 0.107
H -1.990 -2.570 -1.658